Isomers (computed, isolated molecules, 298.15 K, from a machine-learned potential, ±0.3 kcal/mol)

C13H24F2N2O3SSi

isomer                                                         relative enthalpy (kcal/mol)
C[Si](C)(C)[C@@]1(/C=N\O)CO[C@@]2(N)CCOC[C@@]2(S)[C@@H]1C(F)F  8.8
C[Si](C)(C)[C@@]1(/C=N/O)CO[C@@]2(N)CCOC[C@@]2(S)[C@@H]1C(F)F  0.0
C[Si](C)(C)[C@@]1(/C=N/O)CO[C@]2(N)CCOC[C@@]2(S)[C@H]1C(F)F    7.4
C[Si](C)(C)[C@@]1(/C=N\O)CO[C@@]2(N)CCOC[C@@]2(S)[C@H]1C(F)F   10.6

C6H9NO2

isomer             relative enthalpy (kcal/mol)
C=CN(C(=O)O)C1CC1  10.0
NC(=O)C(=O)C1CCC1  0.0

C4H8O3S

isomer              relative enthalpy (kcal/mol)
C[S@@](=O)/C=C/OCO  38.9
C=CCOS(C)(=O)=O     19.3
CC(=O)OCOCS         0.0
C=C(O)CS(C)(=O)=O   13.4

C4H7F3O3S

isomer                         relative enthalpy (kcal/mol)
O[C@@H](S)[C@@H](O)COC(F)(F)F  0.6
O[C@H](COC(F)(F)F)[C@@H](O)S   0.0